**Enthalpies of isomers (computed, isolated molecules, 298.15 K)**

**C3H9FO2SSi (±0.4 kcal/mol)**

isomer,enthalpy above the lowest of these (kcal/mol)
C[S@](=O)CO[SiH2]CF,0.0
CS(=O)(=O)C[SiH2]CF,4.5

**C10H7N5O3 (±0.8 kcal/mol)**

isomer,enthalpy above the lowest of these (kcal/mol)
O=C(Nc1nccnc1C(=O)O)c1ccncn1,0.0
O=C(Nc1cocn1)c1[nH]nc2ccnc(O)c12,14.4
Oc1cc(OCc2ncc3nnccc3n2)on1,84.6
C#Cc1nccc(OC)c1NC(=O)c1nnon1,123.5

**C8H15NO3S (±0.2 kcal/mol)**

isomer,enthalpy above the lowest of these (kcal/mol)
CS(=O)(=O)[C@H]1C[C@@H]2NCCC[C@@H]2O1,0.0
CS(=O)(=O)[C@H]1C[C@H]2NCCC[C@H]2O1,2.6
CS(=O)(=O)[C@H]1C[C@H]2NCCC[C@@H]2O1,2.7
CS(=O)(=O)[C@H]1C[C@@H]2NCCC[C@H]2O1,2.8

**C11H10N4O3 (±0.8 kcal/mol)**

isomer,enthalpy above the lowest of these (kcal/mol)
CCOc1cc(C(=O)Oc2ccncn2)ncn1,0.0
CCOc1c(O)ncnc1C(=O)c1ccnnc1,34.4

**C7H12O2S (±0.2 kcal/mol)**

isomer,enthalpy above the lowest of these (kcal/mol)
CS/C=C(\O)CCC(C)=O,0.0
CS/C=C(/O)CCC(C)=O,1.5

**C9H15Cl (±0.2 kcal/mol)**

isomer,enthalpy above the lowest of these (kcal/mol)
C=C[C@@H]1CC[C@@H](CCl)CC1,0.0
C=C[C@@H]1CC[C@H](CCl)CC1,1.7